Vibrations (computed, isolated molecules, harmonic):

Nc1cc(F)no1, C3H3FN2O

Vibrational wavenumbers, cm⁻¹: 206, 247, 329, 407, 492, 562, 617, 664, 702, 743, 768, 943, 1009, 1054, 1093, 1199, 1380, 1524, 1583, 1643, 1695, 3301, 3584, 3695
Zero-point energy: 176 kJ/mol
Entropy at 298.15 K (vibrations below 60 cm^-1 counted as 60): 317.6 J/(mol K)
Rotational constants (GHz): 8.067, 2.056, 1.641

Nc1cc(N)on1, C3H5N3O

Vibrational wavenumbers, cm⁻¹: 198, 243, 276, 324, 382, 460, 588, 623, 638, 697, 717, 757, 783, 923, 1006, 1039, 1100, 1149, 1214, 1400, 1530, 1574, 1640, 1660, 1695, 3281, 3562, 3578, 3666, 3687
Zero-point energy: 242 kJ/mol
Entropy at 298.15 K (vibrations below 60 cm^-1 counted as 60): 326.4 J/(mol K)
Rotational constants (GHz): 7.918, 2.083, 1.655

O=C(O)c1cc(C(F)(F)F)on1, C5H2F3NO3

Vibrational wavenumbers, cm⁻¹: 32, 55, 101, 113, 211, 214, 290, 395, 404, 473, 516, 548, 572, 593, 660, 706, 726, 762, 795, 863, 967, 985, 1013, 1073, 1169, 1214, 1219, 1237, 1339, 1368, 1497, 1523, 1662, 1812, 3302, 3772
Zero-point energy: 204 kJ/mol
Entropy at 298.15 K (vibrations below 60 cm^-1 counted as 60): 419.8 J/(mol K)
Rotational constants (GHz): 2.524, 0.477, 0.431

O=C(O)c1cc(O)no1, C4H3NO4

Vibrational wavenumbers, cm⁻¹: 68, 145, 165, 350, 367, 417, 431, 529, 556, 644, 674, 697, 747, 781, 840, 969, 988, 1045, 1109, 1199, 1230, 1304, 1401, 1532, 1560, 1666, 1811, 3300, 3774, 3801
Zero-point energy: 204 kJ/mol
Entropy at 298.15 K (vibrations below 60 cm^-1 counted as 60): 359.6 J/(mol K)
Rotational constants (GHz): 4.790, 1.056, 0.865

O=Cc1cc(Cl)no1, C4H2ClNO2

Vibrational wavenumbers, cm⁻¹: 124, 148, 170, 331, 333, 428, 547, 632, 662, 769, 835, 957, 1001, 1005, 1019, 1122, 1251, 1386, 1423, 1453, 1627, 1759, 2996, 3298
Zero-point energy: 151 kJ/mol
Entropy at 298.15 K (vibrations below 60 cm^-1 counted as 60): 347.6 J/(mol K)
Rotational constants (GHz): 5.432, 0.941, 0.802